Vibrations, computed (gas phase, harmonic)

CP(C)CC(=O)O/N=C/B(O)O, C5H11BNO4P:

Frequencies (harmonic, cm-1): 26, 33, 44, 78, 101, 140, 155, 181, 214, 223, 250, 257, 267, 300, 331, 420, 456, 539, 566, 587, 647, 667, 680, 714, 727, 779, 786, 827, 847, 919, 930, 955, 969, 972, 977, 1030, 1063, 1103, 1206, 1261, 1282, 1323, 1338, 1415, 1455, 1463, 1468, 1472, 1480, 1482, 1647, 1825, 3029, 3035, 3081, 3116, 3124, 3125, 3130, 3131, 3145, 3813, 3856
Zero-point energy: 109.3 kcal/mol
Entropy at 298.15 K (vibrations below 60 cm^-1 counted as 60): 504.0 J/(mol K)
Rotational constants (GHz): 1.901, 0.310, 0.300

CP(C)CC(=O)O/N=C\B(O)O, C5H11BNO4P:

Frequencies (harmonic, cm-1): 24, 38, 52, 82, 122, 139, 162, 181, 221, 235, 255, 272, 308, 328, 339, 433, 488, 532, 591, 601, 674, 686, 694, 702, 727, 778, 780, 800, 847, 894, 929, 930, 939, 969, 977, 1033, 1073, 1131, 1214, 1254, 1312, 1325, 1339, 1377, 1450, 1464, 1468, 1476, 1479, 1480, 1661, 1813, 3030, 3033, 3091, 3115, 3123, 3129, 3136, 3152, 3171, 3802, 3851
Zero-point energy: 109.7 kcal/mol
Entropy at 298.15 K (vibrations below 60 cm^-1 counted as 60): 496.8 J/(mol K)
Rotational constants (GHz): 1.636, 0.397, 0.365

CP(C)CC(=O)O/N=C\C=O, C6H10NO3P:

Frequencies (harmonic, cm-1): 14, 40, 55, 92, 111, 140, 182, 198, 220, 242, 260, 276, 322, 379, 419, 461, 573, 638, 681, 715, 728, 780, 788, 843, 894, 900, 925, 945, 968, 976, 1015, 1093, 1139, 1205, 1248, 1306, 1324, 1339, 1402, 1455, 1463, 1468, 1479, 1482, 1657, 1744, 1841, 3028, 3034, 3036, 3080, 3116, 3125, 3127, 3130, 3144, 3195
Zero-point energy: 99.3 kcal/mol
Entropy at 298.15 K (vibrations below 60 cm^-1 counted as 60): 479.5 J/(mol K)
Rotational constants (GHz): 1.863, 0.465, 0.417

CP(C)CC(=O)O/N=C/[N+](=O)[O-], C5H9N2O4P:

Frequencies (harmonic, cm-1): 20, 32, 44, 83, 112, 124, 156, 190, 218, 234, 261, 283, 297, 318, 339, 445, 535, 596, 683, 713, 726, 729, 752, 777, 791, 844, 883, 918, 927, 947, 976, 1006, 1038, 1090, 1202, 1250, 1278, 1325, 1340, 1384, 1457, 1463, 1470, 1480, 1484, 1611, 1674, 1854, 3028, 3035, 3083, 3116, 3126, 3130, 3131, 3148, 3221
Zero-point energy: 94.9 kcal/mol
Entropy at 298.15 K (vibrations below 60 cm^-1 counted as 60): 492.4 J/(mol K)
Rotational constants (GHz): 1.971, 0.326, 0.318

CS(=O)(=O)/C=N/OC(=O)CC1CC1, C7H11NO4S:

Frequencies (harmonic, cm-1): 17, 28, 48, 67, 83, 106, 145, 196, 197, 220, 246, 320, 341, 353, 381, 438, 466, 491, 546, 572, 699, 750, 779, 817, 846, 865, 905, 913, 949, 957, 979, 983, 995, 1022, 1055, 1080, 1108, 1136, 1171, 1179, 1201, 1233, 1272, 1290, 1348, 1360, 1385, 1440, 1452, 1457, 1464, 1478, 1523, 1658, 1860, 3045, 3070, 3092, 3145, 3150, 3151, 3175, 3188, 3195, 3232, 3246
Zero-point energy: 115.2 kcal/mol
Entropy at 298.15 K (vibrations below 60 cm^-1 counted as 60): 504.1 J/(mol K)
Rotational constants (GHz): 2.482, 0.229, 0.225

CS(=O)(=O)/C=N\OC(=O)CC1CC1, C7H11NO4S:

Frequencies (harmonic, cm-1): 30, 46, 48, 64, 100, 118, 175, 193, 209, 236, 256, 331, 339, 348, 418, 434, 470, 550, 586, 637, 720, 750, 780, 806, 822, 848, 860, 914, 940, 963, 969, 986, 988, 1012, 1059, 1089, 1098, 1142, 1171, 1196, 1203, 1229, 1276, 1291, 1324, 1350, 1391, 1416, 1454, 1466, 1476, 1482, 1522, 1639, 1868, 3063, 3066, 3127, 3146, 3151, 3166, 3176, 3192, 3200, 3233, 3246
Zero-point energy: 115.6 kcal/mol
Entropy at 298.15 K (vibrations below 60 cm^-1 counted as 60): 496.0 J/(mol K)
Rotational constants (GHz): 1.175, 0.436, 0.361